Deprotonation enthalpies (computed, isolated molecules, 298.15 K, from a machine-learned potential, ±0.6 kcal/mol)

**CN(C)c1c[nH]c2cc(C(N)=O)ccc12**

| ion formed | atom | deprotonation enthalpy (kcal/mol) |
| --- | --- | --- |
| CN(C)c1c[n-]c2cc(C(N)=O)ccc12 | N | 342.9 |
| CN(C)c1c[nH]c2cc(C([NH-])=O)ccc12 | N | 356.1 |

**CN(C)c1c[nH]c2cc(CN)ccc12**

| ion formed | atom | deprotonation enthalpy (kcal/mol) |
| --- | --- | --- |
| CN(C)c1c[n-]c2cc(CN)ccc12 | N | 347.6 |
| CN(C)c1c[nH]c2cc(C[NH-])ccc12 | N | 392.2 |

**CN(C)c1c[nH]c2cc(CO)ccc12**

| ion formed | atom | deprotonation enthalpy (kcal/mol) |
| --- | --- | --- |
| CN(C)c1c[n-]c2cc(CO)ccc12 | N | 345.6 |
| CN(C)c1c[nH]c2cc(C[O-])ccc12 | O | 369.5 |

**CN(C)c1c[nH]c2cc(Cl)ccc12**

| ion formed | atom | deprotonation enthalpy (kcal/mol) |
| --- | --- | --- |
| CN(C)c1c[n-]c2cc(Cl)ccc12 | N | 344.3 |

**CN(C)c1c[nH]c2cc(F)ccc12**

| ion formed | atom | deprotonation enthalpy (kcal/mol) |
| --- | --- | --- |
| CN(C)c1c[n-]c2cc(F)ccc12 | N | 346.5 |

**CN(C)c1c[nH]c2cc(N)ccc12**

| ion formed | atom | deprotonation enthalpy (kcal/mol) |
| --- | --- | --- |
| CN(C)c1c[n-]c2cc(N)ccc12 | N | 352.2 |
| CN(C)c1c[nH]c2cc([NH-])ccc12 | N | 367.6 |

**CN(C)c1c[nH]c2cc(O)ccc12**

| ion formed | atom | deprotonation enthalpy (kcal/mol) |
| --- | --- | --- |
| CN(C)c1c[n-]c2cc(O)ccc12 | N | 349.8 |
| CN(C)c1c[nH]c2cc([O-])ccc12 | O | 350.0 |

**CN(C)c1c[nH]c2cc(S(C)(=O)=O)ccc12**

| ion formed | atom | deprotonation enthalpy (kcal/mol) |
| --- | --- | --- |
| CN(C)c1c[n-]c2cc(S(C)(=O)=O)ccc12 | N | 337.2 |
| [CH2-]S(=O)(=O)c1ccc2c(N(C)C)c[nH]c2c1 | C | 366.1 |

**CN(C)c1c[nH]c2cc([N+](=O)[O-])ccc12**

| ion formed | atom | deprotonation enthalpy (kcal/mol) |
| --- | --- | --- |
| CN(C)c1c[n-]c2cc([N+](=O)[O-])ccc12 | N | 335.4 |

**CN(C)c1ccc2c(Br)c[nH]c2c1**

| ion formed | atom | deprotonation enthalpy (kcal/mol) |
| --- | --- | --- |
| CN(C)c1ccc2c(Br)c[n-]c2c1 | N | 342.2 |

**CN(C)c1ccc2c(C#N)c[nH]c2c1**

| ion formed | atom | deprotonation enthalpy (kcal/mol) |
| --- | --- | --- |
| CN(C)c1ccc2c(C#N)c[n-]c2c1 | N | 334.2 |

**CN(C)c1ccc2c(C(=O)O)c[nH]c2c1**

| ion formed | atom | deprotonation enthalpy (kcal/mol) |
| --- | --- | --- |
| CN(C)c1ccc2c(C(=O)O)c[n-]c2c1 | N | 337.6 |
| CN(C)c1ccc2c(C(=O)[O-])c[nH]c2c1 | O | 344.7 |